**Effects of one substituent (calculated, gas phase, 298.15 K, ±1.8 kJ/mol)**

**Bond dissociation enthalpy**

substituent: molecule; product; bond dissociation enthalpy (kJ/mol)
aminomethyl: NCCOC(=O)O; NCC[O] + O=[C]O; 426.5
4-fluorophenyl: O=C(O)OCc1ccc(F)cc1; O=[C]O + [O]Cc1ccc(F)cc1; 427.1
H: COC(=O)O; C[O] + O=[C]O; 426.8
carboxy: O=C(O)COC(=O)O; [O]CC(=O)O + O=[C]O; 427.4
bromo: O=C(O)OCBr; O=[C]O + [O]CBr; 408.2
dimethylphosphino: CP(C)COC(=O)O; CP(C)C[O] + O=[C]O; 392.6
cyclobutyl: O=C(O)OCC1CCC1; O=[C]O + [O]CC1CCC1; 424.9
nitro: O=C(O)OC[N+](=O)[O-]; O=[C]O + [O]C[N+](=O)[O-]; 417.5

cyclopropyl: CS(=O)(=O)c1ccc(C2CC2)o1; CS(=O)(=O)c1c[c]c(C2CC2)o1 + [H]; 503.9
diazomethyl: CS(=O)(=O)c1ccc(C=[N+]=[N-])o1; CS(=O)(=O)c1c[c]c(C=[N+]=[N-])o1 + [H]; 505.5
sulfooxy: CS(=O)(=O)c1ccc(OS(=O)(=O)O)o1; CS(=O)(=O)c1c[c]c(OS(=O)(=O)O)o1 + [H]; 512.2
methyl: Cc1ccc(S(C)(=O)=O)o1; Cc1[c]cc(S(C)(=O)=O)o1 + [H]; 503.1
2-hydroxyethyl: CS(=O)(=O)c1ccc(CCO)o1; CS(=O)(=O)c1c[c]c(CCO)o1 + [H]; 503.6
amino: CS(=O)(=O)c1ccc(N)o1; CS(=O)(=O)c1c[c]c(N)o1 + [H]; 506.3
benzyl: CS(=O)(=O)c1ccc(Cc2ccccc2)o1; CS(=O)(=O)c1c[c]c(Cc2ccccc2)o1 + [H]; 505.3
H: CS(=O)(=O)c1ccco1; CS(=O)(=O)c1c[c]co1 + [H]; 503.7

**Hydration of the carbonyl group with O**

substituent: molecule; product; reaction enthalpy (kJ/mol)
H: CC(=O)C(O)O; CC(O)(O)C(O)O; -36.7
acetoxy: CC(=O)OCC(=O)C(O)O; CC(=O)OCC(O)(O)C(O)O; -44.5
trifluoromethoxy: O=C(COC(F)(F)F)C(O)O; OC(O)C(O)(O)COC(F)(F)F; -48.1
aminomethyl: NCCC(=O)C(O)O; NCCC(O)(O)C(O)O; -36.1
4-pyridyl: O=C(Cc1ccncc1)C(O)O; OC(O)C(O)(O)Cc1ccncc1; -42.1
propynyl: CC#CCC(=O)C(O)O; CC#CCC(O)(O)C(O)O; -44.1
chloro: O=C(CCl)C(O)O; OC(O)C(O)(O)CCl; -48.5